Vibrations (computed, gas phase, harmonic)

CS(=O)(=O)[C@]1(C#N)CC[C@H]2SC[C@H](C(=O)O)[C@@H]21, C10H13NO4S2

Frequencies (harmonic, cm-1): 43, 96, 103, 110, 124, 132, 138, 154, 166, 200, 225, 252, 268, 276, 324, 340, 366, 379, 415, 455, 475, 499, 521, 553, 565, 591, 607, 674, 680, 754, 766, 784, 800, 833, 860, 906, 938, 969, 976, 989, 995, 1019, 1021, 1055, 1098, 1134, 1142, 1161, 1177, 1206, 1216, 1236, 1246, 1274, 1298, 1309, 1334, 1348, 1359, 1365, 1375, 1382, 1392, 1432, 1458, 1462, 1493, 1496, 1511, 1802, 2282, 3003, 3060, 3064, 3079, 3085, 3094, 3095, 3128, 3139, 3145, 3166, 3191, 3766
Zero-point energy: 606 kJ/mol
Entropy at 298.15 K (vibrations below 60 cm^-1 counted as 60): 530.8 J/(mol K)
Rotational constants (GHz): 0.583, 0.388, 0.315

CS(=O)(=O)[C@]1(C#N)CC[C@H]2SC[C@@H](C(=O)O)[C@H]21, C10H13NO4S2

Frequencies (harmonic, cm-1): 48, 59, 71, 110, 125, 134, 151, 162, 181, 204, 213, 246, 290, 314, 318, 350, 371, 408, 416, 447, 496, 514, 541, 545, 563, 602, 637, 643, 669, 742, 762, 776, 785, 827, 886, 905, 954, 958, 970, 979, 988, 1011, 1042, 1069, 1072, 1106, 1162, 1168, 1173, 1200, 1206, 1228, 1239, 1249, 1283, 1303, 1316, 1337, 1344, 1361, 1368, 1369, 1382, 1406, 1451, 1462, 1491, 1500, 1507, 1803, 2281, 3027, 3067, 3071, 3075, 3081, 3099, 3109, 3129, 3140, 3146, 3172, 3194, 3762
Zero-point energy: 606 kJ/mol
Entropy at 298.15 K (vibrations below 60 cm^-1 counted as 60): 533.9 J/(mol K)
Rotational constants (GHz): 0.559, 0.412, 0.299

CS(=O)(=O)[C@]1(C#N)CC[C@@H]2SC[C@H](C(=O)O)[C@H]21, C10H13NO4S2

Frequencies (harmonic, cm-1): 22, 61, 73, 84, 96, 111, 121, 133, 156, 196, 227, 230, 254, 285, 322, 332, 354, 384, 411, 442, 459, 494, 514, 548, 557, 592, 622, 644, 724, 744, 765, 778, 803, 863, 877, 926, 960, 968, 976, 982, 997, 1015, 1031, 1073, 1101, 1127, 1145, 1166, 1181, 1190, 1225, 1229, 1264, 1273, 1301, 1314, 1321, 1336, 1350, 1356, 1370, 1380, 1395, 1441, 1460, 1464, 1487, 1498, 1512, 1819, 2282, 3019, 3046, 3062, 3072, 3081, 3084, 3090, 3127, 3142, 3146, 3167, 3179, 3764
Zero-point energy: 605 kJ/mol
Entropy at 298.15 K (vibrations below 60 cm^-1 counted as 60): 547.7 J/(mol K)
Rotational constants (GHz): 0.540, 0.387, 0.303

CS(=O)(=O)[C@]1(C#N)CC[C@@H]2SC[C@H](C(=O)O)[C@@H]21, C10H13NO4S2

Frequencies (harmonic, cm-1): 48, 99, 105, 112, 130, 147, 153, 171, 180, 216, 224, 248, 274, 307, 341, 348, 366, 384, 424, 445, 489, 510, 541, 555, 563, 617, 636, 638, 680, 739, 766, 772, 785, 852, 902, 922, 930, 964, 973, 989, 992, 1008, 1020, 1053, 1076, 1096, 1151, 1166, 1179, 1198, 1212, 1225, 1243, 1251, 1281, 1306, 1325, 1332, 1346, 1356, 1361, 1373, 1397, 1417, 1457, 1470, 1490, 1500, 1508, 1798, 2279, 3003, 3047, 3067, 3070, 3094, 3101, 3107, 3124, 3159, 3163, 3172, 3199, 3768
Zero-point energy: 607 kJ/mol
Entropy at 298.15 K (vibrations below 60 cm^-1 counted as 60): 524.2 J/(mol K)
Rotational constants (GHz): 0.515, 0.443, 0.321